Computed conformers (gas phase, atoms numbered as in the SMILES, hydrogens last, ±0.004 eV):

CP(C)c1c(S[C@@H]2Cc3ncoc32)ncc2cnoc12

| conformer | shape | energy above the lowest (eV) |
| --- | --- | --- |
| 1 | C1-P2-C4-C5 129°; C4-C5-S6-C7 -179°; C5-S6-C7-C8 -76° | 0.000 |
| 2 | C1-P2-C4-C5 -131°; C4-C5-S6-C7 -176°; C5-S6-C7-C8 -79° | 0.001 |
| 3 | C1-P2-C4-C5 128°; C4-C5-S6-C7 -180°; C5-S6-C7-C8 169° | 0.003 |

CP(C)c1c([Si](C)(C)C)cnn1[Si](C)(C)C

| conformer | shape | energy above the lowest (eV) |
| --- | --- | --- |
| 1 | C1-P2-C4-C5 68°; C4-C5-Si6-C7 76°; N11-N12-Si13-C14 -3° | 0.000 |
| 2 | C1-P2-C4-C5 114°; C4-C5-Si6-C7 63°; N11-N12-Si13-C14 -23° | 0.111 |
| 3 | C1-P2-C4-C5 -18°; C4-C5-Si6-C7 -166°; N11-N12-Si13-C14 -156° | 0.172 |

CP(C)c1c[nH]c(/N=N/c2cc(B(O)O)c3c(F)coc3n2)c1

| conformer | shape | energy above the lowest (eV) |
| --- | --- | --- |
| 1 | C1-P2-C4-C5 130°; N6-C7-N8-N9 1°; N8-N9-C10-C11 6°; C11-C12-B13-O14 -10°; C12-B13-O14-H33 -3° | 0.000 |
| 2 | C1-P2-C4-C5 101°; N6-C7-N8-N9 0°; N8-N9-C10-C11 0°; C11-C12-B13-O14 -6°; C12-B13-O14-H33 -1° | 0.044 |
| 3 | C1-P2-C4-C5 130°; N6-C7-N8-N9 0°; N8-N9-C10-C11 -179°; C11-C12-B13-O14 -171°; C12-B13-O14-H33 -2° | 0.089 |
| 4 | C1-P2-C4-C5 -7°; N6-C7-N8-N9 0°; N8-N9-C10-C11 178°; C11-C12-B13-O14 -7°; C12-B13-O14-H33 -2° | 0.140 |

CP(C)c1c[nH]c(/N=N\c2cc(B(O)O)c3c(F)coc3n2)c1

| conformer | shape | energy above the lowest (eV) |
| --- | --- | --- |
| 1 | C1-P2-C4-C5 130°; N6-C7-N8-N9 177°; N8-N9-C10-C11 103°; C11-C12-B13-O14 0°; C12-B13-O14-H33 180° | 0.000 |
| 2 | C1-P2-C4-C5 102°; N6-C7-N8-N9 -179°; N8-N9-C10-C11 96°; C11-C12-B13-O14 -173°; C12-B13-O14-H33 -3° | 0.225 |
| 3 | C1-P2-C4-C5 105°; N6-C7-N8-N9 -178°; N8-N9-C10-C11 97°; C11-C12-B13-O14 178°; C12-B13-O14-H33 -179° | 0.303 |
| 4 | C1-P2-C4-C5 88°; N6-C7-N8-N9 -16°; N8-N9-C10-C11 -137°; C11-C12-B13-O14 170°; C12-B13-O14-H33 180°; hydrogen bond N6-H···N22 1.90 Å | 0.338 |

CP(C)c1cc(Br)c(C(=O)c2ccnnc2)cc1C(F)F

| conformer | shape | energy above the lowest (eV) |
| --- | --- | --- |
| 1 | C1-P2-C4-C5 -88°; C6-C8-C9-O10 -124°; C8-C9-C11-C12 -167°; C17-C18-C19-F20 107° | 0.000 |
| 2 | C1-P2-C4-C5 -87°; C6-C8-C9-O10 124°; C8-C9-C11-C12 165°; C17-C18-C19-F20 108° | 0.005 |
| 3 | C1-P2-C4-C5 -86°; C6-C8-C9-O10 -121°; C8-C9-C11-C12 17°; C17-C18-C19-F20 107° | 0.015 |
| 4 | C1-P2-C4-C5 13°; C6-C8-C9-O10 122°; C8-C9-C11-C12 -16°; C17-C18-C19-F20 106° | 0.022 |

CP(C)c1cc(C(=O)Cn2ccnn2)c2ncccc2c1

| conformer | shape | energy above the lowest (eV) |
| --- | --- | --- |
| 1 | C1-P2-C4-C5 51°; C5-C6-C7-O8 48°; C6-C7-C9-N10 35°; C7-C9-N10-C11 -117° | 0.000 |
| 2 | C1-P2-C4-C5 48°; C5-C6-C7-O8 -50°; C6-C7-C9-N10 -35°; C7-C9-N10-C11 115° | 0.001 |
| 3 | C1-P2-C4-C5 169°; C5-C6-C7-O8 48°; C6-C7-C9-N10 33°; C7-C9-N10-C11 -117° | 0.008 |
| 4 | C1-P2-C4-C5 52°; C5-C6-C7-O8 -30°; C6-C7-C9-N10 -156°; C7-C9-N10-C11 -74° | 0.031 |
| 5 | C1-P2-C4-C5 166°; C5-C6-C7-O8 27°; C6-C7-C9-N10 156°; C7-C9-N10-C11 73° | 0.045 |